## Conformers, calculated (isolated molecules, atoms numbered as in the SMILES, hydrogens last, machine-learned potential, ±0.004 eV)

### C1CNC[C@@H](CCC[C@@H]2CCC[C@@H]3CCCC[C@@H]3C2)C1

conformer	shape	ΔE (eV)
1	C4-C5-C6-C7 -177°; C5-C6-C7-C8 56°; C6-C7-C8-C9 52°; C7-C8-C9-C10 -173°	0.000
2	C4-C5-C6-C7 -68°; C5-C6-C7-C8 -174°; C6-C7-C8-C9 -59°; C7-C8-C9-C10 -56°	0.005
3	C4-C5-C6-C7 -177°; C5-C6-C7-C8 174°; C6-C7-C8-C9 169°; C7-C8-C9-C10 -169°	0.009
4	C4-C5-C6-C7 -60°; C5-C6-C7-C8 -178°; C6-C7-C8-C9 -175°; C7-C8-C9-C10 -60°	0.098
5	C4-C5-C6-C7 -170°; C5-C6-C7-C8 54°; C6-C7-C8-C9 52°; C7-C8-C9-C10 -170°	0.108

### C1CNC[C@@H](CCC[C@@H]2CCC[C@@H]3CCCC[C@H]3C2)C1

conformer	shape	ΔE (eV)
1	C4-C5-C6-C7 -174°; C5-C6-C7-C8 170°; C6-C7-C8-C9 60°; C7-C8-C9-C10 -171°; C6 on C5 equatorial; C12 on C13 equatorial; C19 on C18 equatorial	0.000
2	C4-C5-C6-C7 -176°; C5-C6-C7-C8 175°; C6-C7-C8-C9 178°; C7-C8-C9-C10 -166°; C6 on C5 equatorial; C12 on C13 equatorial; C19 on C18 equatorial	0.007
3	C4-C5-C6-C7 65°; C5-C6-C7-C8 -177°; C6-C7-C8-C9 -173°; C7-C8-C9-C10 -63°; C6 on C5 equatorial; C12 on C13 equatorial; C19 on C18 equatorial	0.071
4	C4-C5-C6-C7 -144°; C5-C6-C7-C8 -60°; C6-C7-C8-C9 -62°; C7-C8-C9-C10 -68°; C6 on C5 equatorial; C12 on C13 equatorial; C19 on C18 equatorial	0.079
5	C4-C5-C6-C7 -66°; C5-C6-C7-C8 -175°; C6-C7-C8-C9 -88°; C7-C8-C9-C10 66°; C6 on C5 equatorial; C12 on C13 equatorial; C19 on C18 equatorial	0.098